**Enthalpies of homolysis (computed, gas phase, 298.15 K, some bonds left out, machine-learned potential, ±2 kJ/mol)**

COC(=O)CC(=O)NCOC(C)=O:

{"bond": "N-H", "radicals_formed": "COC(=O)CC(=O)[N]COC(C)=O + hydrogen atom, [H]", "enthalpy_of_homolysis_kj_per_mol": 465.3}
{"bond": "C-O", "radicals_formed": "methoxy radical, C[O] + CC(=O)OCNC(=O)C[C]=O", "enthalpy_of_homolysis_kj_per_mol": 424.8}
{"bond": "C-N", "radicals_formed": "COC(=O)C[C]=O + CC(=O)OC[NH]", "enthalpy_of_homolysis_kj_per_mol": 422.6}
{"bond": "C-N", "radicals_formed": "COC(=O)CC([NH])=O + [CH2]OC(C)=O", "enthalpy_of_homolysis_kj_per_mol": 421.6}
{"bond": "C-O", "radicals_formed": "COC(=O)CC(=O)NC[O] + acetyl radical, C[C]=O", "enthalpy_of_homolysis_kj_per_mol": 418.3}
{"bond": "C-H", "radicals_formed": "[CH2]OC(=O)CC(=O)NCOC(C)=O + hydrogen atom, [H]", "enthalpy_of_homolysis_kj_per_mol": 418.0}
{"bond": "C-H", "radicals_formed": "[CH2]C(=O)OCNC(=O)CC(=O)OC + hydrogen atom, [H]", "enthalpy_of_homolysis_kj_per_mol": 412.2}
{"bond": "C-H", "radicals_formed": "COC(=O)CC(=O)N[CH]OC(C)=O + hydrogen atom, [H]", "enthalpy_of_homolysis_kj_per_mol": 411.5}
{"bond": "C-C", "radicals_formed": "COC(=O)CC(=O)NCO[C]=O + methyl radical, [CH3]", "enthalpy_of_homolysis_kj_per_mol": 396.0}
{"bond": "C-H", "radicals_formed": "COC(=O)[CH]C(=O)NCOC(C)=O + hydrogen atom, [H]", "enthalpy_of_homolysis_kj_per_mol": 388.4}
{"bond": "C-O", "radicals_formed": "methyl radical, [CH3] + CC(=O)OCNC(=O)CC([O])=O", "enthalpy_of_homolysis_kj_per_mol": 376.2}
{"bond": "C-C", "radicals_formed": "CO[C]=O + [CH2]C(=O)NCOC(C)=O", "enthalpy_of_homolysis_kj_per_mol": 374.8}
{"bond": "C-O", "radicals_formed": "[CH2]NC(=O)CC(=O)OC + CC([O])=O", "enthalpy_of_homolysis_kj_per_mol": 354.1}
{"bond": "C-C", "radicals_formed": "[CH2]C(=O)OC + CC(=O)OCN[C]=O", "enthalpy_of_homolysis_kj_per_mol": 352.9}

CC(=O)Nc1occc1NC(=O)NC(N)c1ccncc1:

{"bond": "C-N", "radicals_formed": "CC([NH])=O + NC(NC(=O)Nc1[c]occ1)c1ccncc1", "enthalpy_of_homolysis_kj_per_mol": 510.5}
{"bond": "C-H", "radicals_formed": "CC(=O)Nc1oc[c]c1NC(=O)NC(N)c1ccncc1 + hydrogen atom, [H]", "enthalpy_of_homolysis_kj_per_mol": 505.5}
{"bond": "C-H", "radicals_formed": "CC(=O)Nc1o[c]cc1NC(=O)NC(N)c1ccncc1 + hydrogen atom, [H]", "enthalpy_of_homolysis_kj_per_mol": 501.3}
{"bond": "C-N", "radicals_formed": "CC(=O)Nc1[c]cco1 + [NH]C(=O)NC(N)c1ccncc1", "enthalpy_of_homolysis_kj_per_mol": 487.0}
{"bond": "C-H", "radicals_formed": "CC(=O)Nc1occc1NC(=O)NC(N)c1[c]cncc1 + hydrogen atom, [H]", "enthalpy_of_homolysis_kj_per_mol": 470.4}
{"bond": "C-H", "radicals_formed": "CC(=O)Nc1occc1NC(=O)NC(N)c1c[c]ncc1 + hydrogen atom, [H]", "enthalpy_of_homolysis_kj_per_mol": 449.0}
{"bond": "N-H", "radicals_formed": "CC(=O)Nc1occc1NC(=O)NC([NH])c1ccncc1 + hydrogen atom, [H]", "enthalpy_of_homolysis_kj_per_mol": 428.3}
{"bond": "C-H", "radicals_formed": "[CH2]C(=O)Nc1occc1NC(=O)NC(N)c1ccncc1 + hydrogen atom, [H]", "enthalpy_of_homolysis_kj_per_mol": 414.2}
{"bond": "N-H", "radicals_formed": "CC(=O)Nc1occc1NC(=O)[N]C(N)c1ccncc1 + hydrogen atom, [H]", "enthalpy_of_homolysis_kj_per_mol": 413.9}
{"bond": "C-N", "radicals_formed": "CC(=O)Nc1occc1N[C]=O + [NH]C(N)c1ccncc1", "enthalpy_of_homolysis_kj_per_mol": 408.5}
{"bond": "C-C", "radicals_formed": "CC(=O)Nc1occc1NC(=O)N[CH]N + [c]1ccncc1", "enthalpy_of_homolysis_kj_per_mol": 408.3}
{"bond": "C-C", "radicals_formed": "methyl radical, [CH3] + NC(NC(=O)Nc1ccoc1N[C]=O)c1ccncc1", "enthalpy_of_homolysis_kj_per_mol": 382.9}
{"bond": "N-H", "radicals_formed": "CC(=O)Nc1occc1[N]C(=O)NC(N)c1ccncc1 + hydrogen atom, [H]", "enthalpy_of_homolysis_kj_per_mol": 349.0}
{"bond": "C-N", "radicals_formed": "CC(=O)Nc1occc1[NH] + NC(N[C]=O)c1ccncc1", "enthalpy_of_homolysis_kj_per_mol": 336.6}
{"bond": "N-H", "radicals_formed": "CC(=O)[N]c1occc1NC(=O)NC(N)c1ccncc1 + hydrogen atom, [H]", "enthalpy_of_homolysis_kj_per_mol": 326.4}
{"bond": "C-H", "radicals_formed": "CC(=O)Nc1occc1NC(=O)N[C](N)c1ccncc1 + hydrogen atom, [H]", "enthalpy_of_homolysis_kj_per_mol": 323.4}
{"bond": "C-N", "radicals_formed": "CC(=O)Nc1occc1NC(=O)N[CH]c1ccncc1 + amino radical, [NH2]", "enthalpy_of_homolysis_kj_per_mol": 299.7}
{"bond": "C-N", "radicals_formed": "CC(=O)Nc1occc1NC([NH])=O + N[CH]c1ccncc1", "enthalpy_of_homolysis_kj_per_mol": 284.5}
{"bond": "C-N", "radicals_formed": "acetyl radical, C[C]=O + [NH]c1occc1NC(=O)NC(N)c1ccncc1", "enthalpy_of_homolysis_kj_per_mol": 280.6}

C=CC1CCC(=O)O1:

{"bond": "C-H", "radicals_formed": "[CH]=CC1CCC(=O)O1 + hydrogen atom, [H]", "enthalpy_of_homolysis_kj_per_mol": 467.7}
{"bond": "C-H", "radicals_formed": "C=[C]C1CCC(=O)O1 + hydrogen atom, [H]", "enthalpy_of_homolysis_kj_per_mol": 457.8}
{"bond": "C-H", "radicals_formed": "C=CC1[CH]CC(=O)O1 + hydrogen atom, [H]", "enthalpy_of_homolysis_kj_per_mol": 416.0}
{"bond": "C-C", "radicals_formed": "vinyl radical, [CH]=C + O=C1CC[CH]O1", "enthalpy_of_homolysis_kj_per_mol": 415.4}
{"bond": "C-H", "radicals_formed": "C=CC1C[CH]C(=O)O1 + hydrogen atom, [H]", "enthalpy_of_homolysis_kj_per_mol": 399.7}
{"bond": "C-H", "radicals_formed": "C=C[C]1CCC(=O)O1 + hydrogen atom, [H]", "enthalpy_of_homolysis_kj_per_mol": 343.2}

COCN1C=CNC=C1:

{"bond": "C-H", "radicals_formed": "COCN1C=[C]NC=C1 + hydrogen atom, [H]", "enthalpy_of_homolysis_kj_per_mol": 413.4}
{"bond": "C-H", "radicals_formed": "COCN1[C]=CNC=C1 + hydrogen atom, [H]", "enthalpy_of_homolysis_kj_per_mol": 408.4}
{"bond": "C-H", "radicals_formed": "[CH2]OCN1C=CNC=C1 + hydrogen atom, [H]", "enthalpy_of_homolysis_kj_per_mol": 402.5}
{"bond": "C-H", "radicals_formed": "CO[CH]N1C=CNC=C1 + hydrogen atom, [H]", "enthalpy_of_homolysis_kj_per_mol": 386.8}
{"bond": "C-O", "radicals_formed": "methoxy radical, C[O] + [CH2]N1C=CNC=C1", "enthalpy_of_homolysis_kj_per_mol": 328.5}
{"bond": "N-H", "radicals_formed": "COCN1C=C[N]C=C1 + hydrogen atom, [H]", "enthalpy_of_homolysis_kj_per_mol": 258.9}
{"bond": "C-N", "radicals_formed": "[CH2]OC + C1=CNC=C[N]1", "enthalpy_of_homolysis_kj_per_mol": 199.9}